## Conformers of C=CO[C@H](/C=C\c1ccc(C)cc1)OC(F)(F)F, calculated (isolated molecules, atoms numbered as in the SMILES, hydrogens last, ±0.4 kJ/mol)

| conformer | shape | ΔE (kJ/mol) |
| --- | --- | --- |
| 1 | C1-C2-O3-C4 -2°; C2-O3-C4-C5 -164°; O3-C4-C5-C6 104°; C5-C6-C7-C8 143°; O3-C4-O14-C15 -155° | 0.0 |
| 2 | C1-C2-O3-C4 7°; C2-O3-C4-C5 -87°; O3-C4-C5-C6 130°; C5-C6-C7-C8 -138°; O3-C4-O14-C15 -80° | 0.2 |
| 3 | C1-C2-O3-C4 -172°; C2-O3-C4-C5 -169°; O3-C4-C5-C6 105°; C5-C6-C7-C8 -41°; O3-C4-O14-C15 -136° | 0.3 |
| 4 | C1-C2-O3-C4 -158°; C2-O3-C4-C5 60°; O3-C4-C5-C6 136°; C5-C6-C7-C8 -141°; O3-C4-O14-C15 -66° | 4.5 |
| 5 | C1-C2-O3-C4 166°; C2-O3-C4-C5 -84°; O3-C4-C5-C6 120°; C5-C6-C7-C8 -135°; O3-C4-O14-C15 -89° | 8.0 |